## Electron affinities of radicals (calculated, isolated molecules, 298.15 K, ±3 kJ/mol)

radical,anion,electron affinity (kJ/mol)
[NH]c1cc(F)ccc1S(N)(=O)=O,[NH-]c1cc(F)ccc1S(N)(=O)=O,272.4
[NH]S(=O)(=O)c1ccc(F)cc1N,[NH-]S(=O)(=O)c1ccc(F)cc1N,346.1
[NH]c1cc(NC(=O)CCCl)c(NO)nc1NO,[NH-]c1cc(NC(=O)CCCl)c(NO)nc1NO,225.4
Nc1cc([N]C(=O)CCCl)c(NO)nc1NO,Nc1cc([N-]C(=O)CCCl)c(NO)nc1NO,282.8
Nc1cc(NC(=O)CCCl)c([N]O)nc1NO,Nc1cc(NC(=O)CCCl)c([N-]O)nc1NO,190.8
Nc1cc(NC(=O)CCCl)c(NO)nc1[N]O,Nc1cc(NC(=O)CCCl)c(NO)nc1[N-]O,207.0
Nc1cc(NC(=O)CCCl)c(NO)nc1N[O],Nc1cc(NC(=O)CCCl)c(NO)nc1N[O-],170.9